Bond dissociation enthalpy by substituent (computed, isolated molecules, 298.15 K, ±0.03 eV):

| substituent | molecule | product | bond dissociation enthalpy (eV) |
| --- | --- | --- | --- |
| 2-thienyl | NC(C(=O)NCOc1ccccc1)c1cccs1 | NC(C(=O)[N]COc1ccccc1)c1cccs1 + [H] | 4.770 |
| 2-hydroxyethyl | NC(CCO)C(=O)NCOc1ccccc1 | NC(CCO)C(=O)[N]COc1ccccc1 + [H] | 4.799 |
| H | NCC(=O)NCOc1ccccc1 | NCC(=O)[N]COc1ccccc1 + [H] | 4.820 |
| methoxycarbonyl | COC(=O)C(N)C(=O)NCOc1ccccc1 | COC(=O)C(N)C(=O)[N]COc1ccccc1 + [H] | 4.855 |
| trimethylsilyl | C[Si](C)(C)C(N)C(=O)NCOc1ccccc1 | C[Si](C)(C)C(N)C(=O)[N]COc1ccccc1 + [H] | 4.940 |